Effects of one substituent (computed, isolated molecules, 298.15 K, ±2 kJ/mol)

Bond dissociation enthalpy

substituent: molecule; product; bond dissociation enthalpy (kJ/mol)
ethynyl: C#CC(Cc1ccc(N)cc1)OC(C)=O; C#C[CH]Cc1ccc(N)cc1 + CC([O])=O; 321
propynyl: CC#CC(Cc1ccc(N)cc1)OC(C)=O; CC#C[CH]Cc1ccc(N)cc1 + CC([O])=O; 323
methylthio: CSC(Cc1ccc(N)cc1)OC(C)=O; CS[CH]Cc1ccc(N)cc1 + CC([O])=O; 351
H: CC(=O)OCCc1ccc(N)cc1; CC([O])=O + [CH2]Cc1ccc(N)cc1; 377
aminomethyl: CC(=O)OC(CN)Cc1ccc(N)cc1; CC([O])=O + NC[CH]Cc1ccc(N)cc1; 382
cyanomethyl: CC(=O)OC(CC#N)Cc1ccc(N)cc1; CC([O])=O + N#CC[CH]Cc1ccc(N)cc1; 382

Deprotonation enthalpy

substituent: molecule; product; deprotonation enthalpy (kJ/mol)
cyano: C=Cc1nc(C#N)c[nH]1; C=Cc1nc(C#N)c[n-]1; 1369
trifluoromethyl: C=Cc1nc(C(F)(F)F)c[nH]1; C=Cc1nc(C(F)(F)F)c[n-]1; 1390
bromo: C=Cc1nc(Br)c[nH]1; C=Cc1nc(Br)c[n-]1; 1403
chloro: C=Cc1nc(Cl)c[nH]1; C=Cc1nc(Cl)c[n-]1; 1407
acetoxy: C=Cc1nc(OC(C)=O)c[nH]1; C=Cc1nc(OC(C)=O)c[n-]1; 1409
benzyl: C=Cc1nc(Cc2ccccc2)c[nH]1; C=Cc1nc(Cc2ccccc2)c[n-]1; 1434
hydroxy: C=Cc1nc(O)c[nH]1; C=Cc1nc(O)c[n-]1; 1437
tert-butyl: C=Cc1nc(C(C)(C)C)c[nH]1; C=Cc1nc(C(C)(C)C)c[n-]1; 1442
isopropyl: C=Cc1nc(C(C)C)c[nH]1; C=Cc1nc(C(C)C)c[n-]1; 1443
dimethylamino: C=Cc1nc(N(C)C)c[nH]1; C=Cc1nc(N(C)C)c[n-]1; 1445
ethyl: C=Cc1nc(CC)c[nH]1; C=Cc1nc(CC)c[n-]1; 1446
methyl: C=Cc1nc(C)c[nH]1; C=Cc1nc(C)c[n-]1; 1449

Proton affinity

substituent: molecule; product; proton affinity (kJ/mol)
nitro: CN(C)C(C#N)C[N+](=O)[O-]; CN(C)C(C#[NH+])C[N+](=O)[O-]; 783
difluoromethyl: CN(C)C(C#N)CC(F)F; CN(C)C(C#[NH+])CC(F)F; 800
bromo: CN(C)C(C#N)CBr; CN(C)C(C#[NH+])CBr; 800
H: CC(C#N)N(C)C; CC(C#[NH+])N(C)C; 806
silyl: CN(C)C(C#N)C[SiH3]; CN(C)C(C#[NH+])C[SiH3]; 807
2-oxopropyl: CC(=O)CCC(C#N)N(C)C; CC(=O)CCC(C#[NH+])N(C)C; 820